Bond lengths and angles of CO[C@]1(/C(C[Si](C)(C)C)=N/O)SCN[C@H]1SC, computed (isolated molecules, atoms numbered as in the SMILES, hydrogens last):

bond,length (Å)
C1-O2,1.416
O2-C3,1.399
C3-C4,1.527
C4-C5,1.485
C5-Si6,1.896
Si6-C7,1.864
Si6-C8,1.868
Si6-C9,1.867
C4=N10,1.281
N10-O11,1.404
C3-S12,1.855
S12-C13,1.855
C13-N14,1.442
N14-C15,1.449
C15-S16,1.799
S16-C17,1.803
C15-C3,1.558
C1-H18,1.091
C1-H19,1.086
C1-H20,1.091
C5-H21,1.088
C5-H22,1.090
C7-H23,1.091
C7-H24,1.090
C7-H25,1.091
C8-H26,1.091
C8-H27,1.091
C8-H28,1.091
C9-H29,1.092
C9-H30,1.090
C9-H31,1.091
O11-H32,0.959
C13-H33,1.088
C13-H34,1.085
N14-H35,1.016
C15-H36,1.092
C17-H37,1.087
C17-H38,1.088
C17-H39,1.087

angle,value (degrees)
C1-O2-C3,117.5
O2-C3-C4,105.5
O2-C3-S12,112.5
O2-C3-C15,113.2
C4-C3-S12,109.9
C4-C3-C15,113.1
S12-C3-C15,102.8
C3-C4-C5,120.7
C3-C4-N10,114.1
C5-C4-N10,125.2
C4-C5-Si6,114.2
C5-Si6-C7,109.5
C5-Si6-C8,106.3
C5-Si6-C9,110.5